Conformers, computed (gas phase, atoms numbered as in the SMILES, hydrogens last, from a machine-learned potential, ±0.1 kcal/mol)

**CN(C)[C@H]1CO[C@H](C=O)C1**

conformer	shape	energy above the lowest (kcal/mol)
1	C1-N2-C4-C5 -177°; O6-C7-C8-O9 -155°	0.00
2	C1-N2-C4-C5 -61°; O6-C7-C8-O9 -151°	1.05
3	C1-N2-C4-C5 63°; O6-C7-C8-O9 -14°	1.54
4	C1-N2-C4-C5 72°; O6-C7-C8-O9 144°	1.92
5	C1-N2-C4-C5 -60°; O6-C7-C8-O9 -9°	2.25

**CN(C)[C@H]1CO[C@@H](Cc2ccccc2)C1**

conformer	shape	energy above the lowest (kcal/mol)
1	C1-N2-C4-C5 63°; O6-C7-C8-C9 62°; C7-C8-C9-C10 100°	0.00
2	C1-N2-C4-C5 -175°; O6-C7-C8-C9 67°; C7-C8-C9-C10 -76°	0.04
3	C1-N2-C4-C5 -177°; O6-C7-C8-C9 -177°; C7-C8-C9-C10 -101°	0.14
4	C1-N2-C4-C5 61°; O6-C7-C8-C9 -69°; C7-C8-C9-C10 -108°	1.01
5	C1-N2-C4-C5 -60°; O6-C7-C8-C9 -71°; C7-C8-C9-C10 64°	1.25

**CN(C)[C@H]1CO[C@H](Cl)C1**

conformer	shape	energy above the lowest (kcal/mol)
1	C1-N2-C4-C5 -174°	0.00
2	C1-N2-C4-C5 174°	0.98
3	C1-N2-C4-C5 -49°	1.28

**CN(C)[C@H]1CO[C@@H](Cl)C1**

conformer	shape	energy above the lowest (kcal/mol)
1	C1-N2-C4-C5 180°	0.00
2	C1-N2-C4-C5 -71°	0.49
3	C1-N2-C4-C5 70°	1.28